# Acidities, calculated (gas phase, 298.15 K, from a machine-learned potential, ±0.02 eV)

## C=C(C)C(O)(C#N)CP(C)C

ion formed: atom; deprotonation enthalpy (eV)
C=C(C)C([O-])(C#N)CP(C)C: O; 15.148

## C=C(C)C(O)(C#N)CS(C)(=O)=O

C=C(C)C([O-])(C#N)CS(C)(=O)=O: O; 14.710
C=C(C)C(O)(C#N)[CH-]S(C)(=O)=O: C; 15.019
C=C(C)C(O)(C#N)CS([CH2-])(=O)=O: C; 15.286

## C=C(C)CC(O)([SiH3])C#N

C=C(C)CC([O-])([SiH3])C#N: O; 15.072

## C=C(C)CC(O)C#N

C=C(C)CC([O-])C#N: O; 15.304
C=C(C)C[C-](O)C#N: C; 16.127

## C=CC(O)(C#N)CBr

C=CC([O-])(C#N)CBr: O; 14.857

## C=CC(O)(C#N)CC(C)=O

C=CC(O)(C#N)[CH-]C(C)=O: C; 14.830
C=CC(O)(C#N)CC([CH2-])=O: C; 14.957
C=CC([O-])(C#N)CC(C)=O: O; 14.985